Conformers, computed (gas phase, atoms numbered as in the SMILES, hydrogens last, ±0.4 kJ/mol)

C[C@H]1CC[C@H](S)[C@]2(/C=N/O)CCC[C@H]12:

conformer: shape | relative energy (kJ/mol)
1: C4-C5-S6-H24 -174°; C5-C7-C8-N9 -121°; C8-N9-O10-H26 180°; C1 on C2 equatorial; S6 on C5 equatorial; C8 on C7 equatorial; C11 on C7 axial; C13 on C14 equatorial | 0.0
2: C4-C5-S6-H24 -63°; C5-C7-C8-N9 -131°; C8-N9-O10-H26 -178°; C1 on C2 equatorial; S6 on C5 equatorial; C8 on C7 equatorial; C11 on C7 axial; C13 on C14 equatorial | 1.5
3: C4-C5-S6-H24 168°; C5-C7-C8-N9 19°; C8-N9-O10-H26 180°; C1 on C2 equatorial; S6 on C5 equatorial; C8 on C7 equatorial; C11 on C7 axial; C13 on C14 equatorial | 4.9

C[C@H]1CC[C@@H](S)[C@]2(/C=N/O)CCC[C@@H]12:

1: C4-C5-S6-H24 179°; C5-C7-C8-N9 -153°; C8-N9-O10-H26 -179°; C1 on C2 axial; S6 on C5 equatorial; C8 on C7 axial; C11 on C7 equatorial; C13 on C14 equatorial | 0.0
2: C4-C5-S6-H24 -103°; C5-C7-C8-N9 -7°; C8-N9-O10-H26 179°; C1 on C2 axial; S6 on C5 equatorial; C8 on C7 axial; C11 on C7 equatorial; C13 on C14 equatorial | 6.6
3: C4-C5-S6-H24 -62°; C5-C7-C8-N9 -139°; C8-N9-O10-H26 -178° | 22.2

C[C@H]1CC[C@]([N+](=O)[O-])(S(C)(=O)=O)C1:

1: C4-C5-N6-O7 130°; C4-C5-S9-C10 54° | 0.0
2: C4-C5-N6-O7 -6°; C4-C5-S9-C10 -179° | 1.2
3: C4-C5-N6-O7 -59°; C4-C5-S9-C10 52° | 2.5